Isomers of C4H6F3N, computed (isolated molecules, 298.15 K, from a machine-learned potential, ±0.8 kJ/mol):

isomer: ΔH relative to the lowest isomer listed (kJ/mol)
C/N=C(\CF)C(F)F: 0.0
C/N=C(/CF)C(F)F: 10.0